Bond lengths and angles of CC/C=C(/O)CNC(C)=O (computed, isolated molecules, atoms numbered as in the SMILES, hydrogens last)

| bond | length (Å) |
| --- | --- |
| C1-C2 | 1.528 |
| C2-C3 | 1.497 |
| C3=C4 | 1.337 |
| C4-O5 | 1.363 |
| C4-C6 | 1.501 |
| C6-N7 | 1.459 |
| N7-C8 | 1.350 |
| C8-C9 | 1.505 |
| C8=O10 | 1.228 |

| angle | value (degrees) |
| --- | --- |
| C1-C2-C3 | 112.2 |
| C2-C3-C4 | 127.5 |
| C3-C4-O5 | 119.5 |
| C3-C4-C6 | 125.7 |
| O5-C4-C6 | 114.8 |
| C4-C6-N7 | 113.5 |
| C6-N7-C8 | 121.9 |
| N7-C8-C9 | 116.5 |
| N7-C8-O10 | 121.8 |
| C9-C8-O10 | 121.7 |